Deprotonation enthalpies of CN(C)CC(S)C(=O)NCc1ccccc1 (calculated, isolated molecules, 298.15 K, ±3 kJ/mol)

ion formed,atom,deprotonation enthalpy (kJ/mol)
CN(C)CC([S-])C(=O)NCc1ccccc1,S,1429.3
CN(C)CC(S)C(=O)[N-]Cc1ccccc1,N,1464.8
CN(C)C[C-](S)C(=O)NCc1ccccc1,C,1494.0